(LiH)8 clusters (machine-learned potential, ±0.5 kcal/mol), computed

isomer: A, B, C, D, E
shape: long, compact, compact, compact, long
neighbours per atom: 2.5, 3.0, 3.0, 3.0, 2.9
relative energy (kcal/mol): 0, 1, 6, 7, 15

Isomer A (Å):
atom,x,y,z
Li,-0.830,-0.628,-3.372
H,0.442,-0.458,-2.111
H,-1.740,-1.990,-2.587
Li,-0.588,-1.819,-1.134
H,0.359,1.121,0.104
H,-1.914,0.700,-2.770
Li,-0.600,-0.314,1.043
Li,-0.765,0.871,-1.318
Li,1.476,1.081,1.514
H,0.553,-1.717,0.298
Li,1.516,-0.283,-0.637
H,2.666,-0.101,0.815
Li,1.647,-1.330,1.679
Li,-2.730,-0.647,-1.864
H,0.551,-0.133,2.497
H,-1.791,-0.486,-0.338

Neighbours:
H: 4 with 2 Li, 4 with 3 Li
Li: 4 with 3 H, 4 with 2 H

Isomer B (Å):
Li 0.648 -1.303 0.547
Li 1.989 0.686 -0.450
Li -0.348 1.904 -1.792
H -0.719 0.565 2.957
H 1.378 1.475 -1.926
H 1.572 -1.030 -0.977
H 1.256 0.692 1.164
H 0.589 -1.711 2.358
Li 0.759 -0.251 -2.364
Li -1.740 0.119 -0.832
H -1.183 -0.780 0.590
Li -1.117 -1.088 2.360
H -0.956 0.235 -2.426
Li -0.579 1.204 1.220
Li 0.996 -0.011 2.797
H -1.324 1.832 -0.296

Neighbours:
H: 8 with 3 Li
Li: 8 with 3 H

Isomer C (Å):
16
H8Li8
H       1.188     -1.697     -1.908
Li     -0.474     -0.479      1.807
H       0.962      0.838     -2.788
Li     -0.605      1.883      1.017
H      -1.458     -1.216     -1.754
Li     -0.117     -0.563     -2.706
H      -1.821      0.598      1.004
H       2.651      1.037     -0.700
Li      1.850      1.493      0.814
Li      1.291      2.058     -1.549
Li     -2.007     -0.739     -0.142
Li     -0.121     -2.217     -0.837
H      -0.786     -1.878      0.770
H       0.677      0.855      1.976
H       0.599      2.650     -0.031
Li      2.198     -0.247     -1.833

Neighbours:
H: 8 with 3 Li
Li: 8 with 3 H